## Geometry of O=C(/C=C\c1cccs1)CO, C8H8O2S, computed (isolated molecules, Å, at the energy minimum)

19
C8H8O2S
O 0.191 1.685 0.382
H -0.859 1.575 3.250
C -0.093 -2.037 -3.285
C -0.138 -0.412 1.494
H -0.365 -2.355 0.879
C 0.084 -0.683 -3.166
C 0.058 1.035 1.406
H 0.884 1.328 3.349
H -0.244 -0.781 2.507
O 0.296 3.133 2.557
C 0.071 -0.242 -1.823
H -0.128 -2.624 -4.187
C -0.118 -1.274 -0.925
S -0.277 -2.780 -1.767
C -0.209 -1.344 0.515
H 0.348 3.260 1.599
H 0.218 -0.027 -4.012
C 0.090 1.765 2.735
H 0.191 0.779 -1.508

Rotational constants (GHz): 2.912, 0.437, 0.381